Computed conformers (isolated molecules, atoms numbered as in the SMILES, hydrogens last, ±0.004 eV)

**C#CCCC=C=CC=C**

conformer: shape | energy above the lowest (eV)
- 1: C2-C3-C4-C5 -179°; C3-C4-C5-C6 3°; C6-C7-C8-C9 180° | 0.000
- 2: C2-C3-C4-C5 61°; C3-C4-C5-C6 119°; C6-C7-C8-C9 -180° | 0.013
- 3: C2-C3-C4-C5 177°; C3-C4-C5-C6 114°; C6-C7-C8-C9 180° | 0.023
- 4: C2-C3-C4-C5 65°; C3-C4-C5-C6 -120°; C6-C7-C8-C9 -179° | 0.037

**N#CCOCCN**

- 1: C2-C3-O4-C5 67°; C3-O4-C5-C6 175°; O4-C5-C6-N7 -65°; C5-C6-N7-H14 64° | 0.000
- 2: C2-C3-O4-C5 68°; C3-O4-C5-C6 -177°; O4-C5-C6-N7 63°; C5-C6-N7-H14 61° | 0.015
- 3: C2-C3-O4-C5 67°; C3-O4-C5-C6 178°; O4-C5-C6-N7 -62°; C5-C6-N7-H14 -63° | 0.022
- 4: C2-C3-O4-C5 -69°; C3-O4-C5-C6 177°; O4-C5-C6-N7 -66°; C5-C6-N7-H14 63° | 0.026
- 5: C2-C3-O4-C5 179°; C3-O4-C5-C6 175°; O4-C5-C6-N7 -65°; C5-C6-N7-H14 -179° | 0.057

**CC(C)[C@H]1CC[C@H]1C(F)(F)/C=N/c1cnccc1OC(F)(F)F**

- 1: C1-C2-C4-C5 176°; C6-C7-C8-F9 50°; C7-C8-C11-N12 -8°; C11-N12-C13-C14 -131°; C17-C18-O19-C20 -81° | 0.000
- 2: C1-C2-C4-C5 175°; C6-C7-C8-F9 -66°; C7-C8-C11-N12 -120°; C11-N12-C13-C14 -134°; C17-C18-O19-C20 -9° | 0.048
- 3: C1-C2-C4-C5 176°; C6-C7-C8-F9 170°; C7-C8-C11-N12 109°; C11-N12-C13-C14 131°; C17-C18-O19-C20 82° | 0.081
- 4: C1-C2-C4-C5 86°; C6-C7-C8-F9 -69°; C7-C8-C11-N12 -111°; C11-N12-C13-C14 121°; C17-C18-O19-C20 6° | 0.143

**CC(C)[C@H]1CC[C@H]1C(F)(F)/C=N\c1cnccc1OC(F)(F)F**

- 1: C1-C2-C4-C5 55°; C6-C7-C8-F9 173°; C7-C8-C11-N12 134°; C11-N12-C13-C14 94°; C17-C18-O19-C20 79° | 0.000
- 2: C1-C2-C4-C5 176°; C6-C7-C8-F9 165°; C7-C8-C11-N12 -128°; C11-N12-C13-C14 121°; C17-C18-O19-C20 -17° | 0.023
- 3: C1-C2-C4-C5 55°; C6-C7-C8-F9 170°; C7-C8-C11-N12 -71°; C11-N12-C13-C14 -87°; C17-C18-O19-C20 -114° | 0.035
- 4: C1-C2-C4-C5 177°; C6-C7-C8-F9 171°; C7-C8-C11-N12 -67°; C11-N12-C13-C14 -85°; C17-C18-O19-C20 -112° | 0.035
- 5: C1-C2-C4-C5 65°; C6-C7-C8-F9 -60°; C7-C8-C11-N12 -177°; C11-N12-C13-C14 -92°; C17-C18-O19-C20 12° | 0.073

**CC(C)[C@H]1CC[C@@H]1C(F)(F)/C=N\c1cnccc1OC(F)(F)F**

- 1: C1-C2-C4-C5 64°; C6-C7-C8-F9 -171°; C7-C8-C11-N12 -101°; C11-N12-C13-C14 -80°; C17-C18-O19-C20 5° | 0.000
- 2: C1-C2-C4-C5 65°; C6-C7-C8-F9 -56°; C7-C8-C11-N12 -83°; C11-N12-C13-C14 93°; C17-C18-O19-C20 77° | 0.015
- 3: C1-C2-C4-C5 -169°; C6-C7-C8-F9 -170°; C7-C8-C11-N12 103°; C11-N12-C13-C14 -72°; C17-C18-O19-C20 85° | 0.024
- 4: C1-C2-C4-C5 -176°; C6-C7-C8-F9 -60°; C7-C8-C11-N12 -83°; C11-N12-C13-C14 -90°; C17-C18-O19-C20 -76° | 0.033
- 5: C1-C2-C4-C5 -170°; C6-C7-C8-F9 -171°; C7-C8-C11-N12 -131°; C11-N12-C13-C14 -91°; C17-C18-O19-C20 7° | 0.050

**COC(=O)[C@](S)([P@](C)c1nnc(C#N)[nH]1)C(C)(CC#N)CC#N**

- 1: C1-O2-C3-O4 -6°; O2-C3-C5-S6 39°; C3-C5-S6-H27 -37°; C3-C5-P7-C8 69°; C5-P7-C9-N10 71°; hydrogen bond N15-H···N23 2.14 Å | 0.000
- 2: C1-O2-C3-O4 6°; O2-C3-C5-S6 178°; C3-C5-S6-H27 8°; C3-C5-P7-C8 36°; C5-P7-C9-N10 81°; hydrogen bond N15-H···N23 2.02 Å | 0.066
- 3: C1-O2-C3-O4 1°; O2-C3-C5-S6 -40°; C3-C5-S6-H27 -78°; C3-C5-P7-C8 155°; C5-P7-C9-N10 86° | 0.090
- 4: C1-O2-C3-O4 7°; O2-C3-C5-S6 -3°; C3-C5-S6-H27 -61°; C3-C5-P7-C8 146°; C5-P7-C9-N10 86° | 0.095
- 5: C1-O2-C3-O4 4°; O2-C3-C5-S6 169°; C3-C5-S6-H27 -162°; C3-C5-P7-C8 34°; C5-P7-C9-N10 84°; hydrogen bond N15-H···N23 2.02 Å | 0.107